# Geometry, calculated (gas phase, Å, at the energy minimum)

24
C8H11BN2O2
H 4.083 -1.481 2.825
C -0.340 -0.408 -0.660
C 0.559 -1.562 -0.307
C -0.441 0.046 -1.974
B 2.210 -1.327 2.277
H -3.050 2.949 -2.577
C -1.871 1.345 0.009
H 3.632 -0.670 0.636
N 1.951 -1.111 -0.323
H 0.889 -1.546 3.662
O 0.926 -1.371 2.718
H -0.986 -0.072 1.352
C 2.602 -1.019 0.773
H -2.425 1.852 0.789
O 3.201 -1.525 3.195
H 0.257 -1.991 0.648
C -1.061 0.261 0.325
H -3.491 3.097 -0.985
C -1.242 1.130 -2.299
H -1.304 1.471 -3.324
C -1.970 1.793 -1.308
N -2.732 2.923 -1.623
H 0.482 -2.331 -1.077
H 0.121 -0.455 -2.752
SMILES: Nc1ccc(C/N=C\B(O)O)cc1

27
C12H12N2S
H 4.966 0.447 1.614
C -1.342 1.008 0.468
H -1.052 0.255 -4.122
H -2.093 0.860 1.247
H -1.204 2.086 0.367
H -0.681 -1.663 0.775
H -3.125 -1.099 -4.159
C -0.037 0.395 0.904
C 4.799 -0.101 2.536
N 2.238 0.620 1.622
C -1.606 0.088 -3.209
H 1.049 2.233 1.146
C 2.265 -0.706 1.712
N 1.262 -1.549 1.424
C -2.772 -0.673 -3.231
C 1.078 1.151 1.218
H -3.575 -0.495 0.056
H -4.384 -1.472 -2.061
C -1.856 0.430 -0.827
C -3.479 -0.882 -2.054
H 4.371 0.561 3.281
S 3.723 -1.511 2.249
H -0.240 1.217 -2.002
C -1.152 0.633 -2.016
C -3.021 -0.331 -0.859
H 5.737 -0.515 2.898
C 0.131 -0.987 1.022
SMILES: CSc1ncc(Cc2ccccc2)cn1